## Bonds broken and formed (computed, isolated molecules, 298.15 K, bond dissociation enthalpies in kcal/mol, from a machine-learned potential, ±0.7 kcal/mol)

C=C(C)CC(=O)OC(C)Cc1ccc(Cl)cc1 + CCl (chloromethane) → C=C(C)CC(=O)OC + CC(Cl)Cc1ccc(Cl)cc1; broken O-C in C=C(C)CC(=O)OC(C)Cc1ccc(Cl)cc1 92.3, C-Cl in CCl (chloromethane) 83.6; formed O-C in C=C(C)CC(=O)OC 87.4, C-Cl in CC(Cl)Cc1ccc(Cl)cc1 85.6; ΔH 175.9 - 173.0 = 2.9 kcal/mol